## Enthalpies of homolysis (computed, gas phase, 298.15 K, some bonds left out, ±0.5 kcal/mol)

### CC(OO)C1CC1

bond	radicals formed	enthalpy of homolysis (kcal/mol)
C-H	CC(OO)C1[CH]C1 + [H]	109.1
C-H	CC(OO)[C]1CC1 + [H]	107.6
C-H	[CH2]C(OO)C1CC1 + [H]	102.8
O-H	CC(O[O])C1CC1 + [H]	84.9
C-O	C[CH]C1CC1 + [O]O	70.0
O-O	CC([O])C1CC1 + [OH]	45.0

### C=C(C=Cc1cccs1)S(C)(=O)=O

bond	radicals formed	enthalpy of homolysis (kcal/mol)
C-C	[CH]=CC(=C)S(C)(=O)=O + [c]1cccs1	124.7
C-C	C=[C]S(C)(=O)=O + [CH]=Cc1cccs1	117.8
C-H	C=C(C=Cc1cc[c]s1)S(C)(=O)=O + [H]	117.6
C-H	C=C(C=Cc1[c]ccs1)S(C)(=O)=O + [H]	116.0
C-H	C=C(C=Cc1c[c]cs1)S(C)(=O)=O + [H]	115.8
C-H	[CH]=C(C=Cc1cccs1)S(C)(=O)=O + [H]	111.9
C-H	[CH2]S(=O)(=O)C(=C)C=Cc1cccs1 + [H]	104.5
C-H	C=C(C=[C]c1cccs1)S(C)(=O)=O + [H]	104.5
C-H	C=C([C]=Cc1cccs1)S(C)(=O)=O + [H]	103.1
C-S	C=C(C=Cc1cccs1)[S](=O)=O + [CH3]	72.4
C-S	C=[C]C=Cc1cccs1 + C[S](=O)=O	64.8

### C#CC(C)(OC)OC

bond	radicals formed	enthalpy of homolysis (kcal/mol)
C-H	[C]#CC(C)(OC)OC + [H]	133.2
C-C	[C]#C + CO[C](C)OC	118.0
C-H	C#CC([CH2])(OC)OC + [H]	103.5
C-H	C#CC(C)(O[CH2])OC + [H]	97.1
C-O	C#CC(C)([O])OC + [CH3]	84.9
C-C	C#C[C](OC)OC + [CH3]	79.6
C-O	C#C[C](C)OC + C[O]	74.7